Reaction energies (calculated, isolated molecules, 298.15 K, ±2 kJ/mol):

{"reaction": "NC(S)C(=O)OCO + ClCl = NC(S)C(=O)OC(O)Cl + Cl", "type": "chlorination of a saturated carbon", "heat_of_reaction_kj_per_mol": -119}
{"reaction": "NC(S)C(=O)OCO + C = CC(N)S + O=COCO", "type": "exchange of groups with methane", "heat_of_reaction_kj_per_mol": 30}
{"reaction": "NC(S)C(=O)OCO + ClCl = NC(S)(Cl)C(=O)OCO + Cl", "type": "chlorination of a saturated carbon", "heat_of_reaction_kj_per_mol": -116}
{"reaction": "NC(S)C(=O)OCO + O = NC(S)C(=O)O + OCO", "type": "hydrolysis of the C(=O)-O bond", "heat_of_reaction_kj_per_mol": 14}